Distorted molecules: computed positions (Å) and forces (meV/Å, ±9); atoms in the order of the SMILES, hydrogens last

CC(=O)[C@@H]1O[C@H]1c1ccc(C)cc1

Energy above the relaxed shape: 823 meV

atom x y z Fx Fy Fz
C1 3.879 2.235 0.124 25 48 63
C2 2.560 2.464 0.804 82 6 -32
O3 2.202 3.546 1.215 -27 -1 1
C4 1.658 1.282 0.983 1125 -2357 -74
O5 2.422 -0.100 0.984 -3222 2908 -2235
C6 1.283 0.438 -0.170 1244 -261 1936
C7 -0.023 -0.260 -0.219 490 -131 249
C8 -0.819 -0.158 -1.355 52 -7 -110
C9 -2.060 -0.785 -1.403 16 25 56
C10 -2.525 -1.533 -0.324 -22 -5 -27
C11 -3.847 -2.243 -0.384 6 0 -15
C12 -1.716 -1.633 0.810 65 42 -1
C13 -0.479 -1.007 0.866 -136 -29 110
H14 4.369 3.190 -0.031 -1 27 -17
H15 4.498 1.591 0.750 -45 0 -22
H16 3.749 1.716 -0.824 -2 -27 -9
H17 0.945 1.370 1.795 23 5 -24
H18 1.714 0.691 -1.133 292 -241 191
H19 -0.473 0.416 -2.205 -2 -15 -8
H20 -2.672 -0.693 -2.290 -1 9 -11
H21 -4.369 -2.182 0.569 3 0 1
H22 -3.707 -3.300 -0.615 -1 6 6
H23 -4.488 -1.817 -1.154 3 2 2
H24 -2.058 -2.213 1.657 -2 -6 2
H25 0.146 -1.105 1.743 33 0 -30

N/C=C/C(F)F

Energy above the relaxed shape: 3309 meV

atom x y z Fx Fy Fz
N1 0.332 0.025 -2.069 -2387 3174 586
C2 -0.078 0.249 -0.825 -3079 3663 6909
C3 0.136 -0.375 0.440 3953 -3554 -9198
C4 -0.319 -0.131 1.740 2509 11959 -7104
F5 -1.062 -0.918 2.179 -6592 -8194 5724
F6 0.695 0.244 2.452 2853 -270 3705
H7 0.925 -0.694 -2.106 2455 -3226 -1624
H8 -0.215 0.512 -2.770 914 -881 -177
H9 -0.706 1.317 -0.621 1371 -2873 -1091
H10 0.899 -1.281 0.185 -1720 1498 1350
H11 -0.823 0.916 1.513 -278 -1296 919